# Enthalpies of isomers of C5H12O2S, calculated (isolated molecules, 298.15 K, ±0.18 kcal/mol)

| isomer | ΔH relative to the lowest isomer listed (kcal/mol) |
| --- | --- |
| CCC[C@@H](O)[C@H](O)S | 0.0 |
| CCC[C@@H](O)[C@@H](O)S | 0.6 |